## Bonds broken and formed, computed (gas phase, 298.15 K, bond dissociation enthalpies in kJ/mol, ±3 kJ/mol)

CN(C)c1ccc2c(C(C)(C)C)c[nH]c2c1 + ammonia (N) -> CC(C)(C)c1c[nH]c2cc(N)ccc12 + dimethylamine (CNC)
Broken: C-N in CN(C)c1ccc2c(C(C)(C)C)c[nH]c2c1 391, N-H in ammonia (N) 449
Formed: C-N in CC(C)(C)c1c[nH]c2cc(N)ccc12 432, N-H in dimethylamine (CNC) 393
ΔH = 840 - 825 = 15 kJ/mol